# Reaction energies (computed, gas phase, 298.15 K, ±0.5 kcal/mol)

| reaction | reaction enthalpy (kcal/mol) | Gibbs energy of reaction (kcal/mol) | log10 K |
| --- | --- | --- | --- |
| FC=CC=NC1CO1 + hydrogen chloride (Cl) → FCC(Cl)C=NC1CO1 | -9.6 | 0.8 | -0.6 |
| FC=CC=NC1CO1 + hydrogen chloride (Cl) → FC(Cl)CC=NC1CO1 | -12.6 | -1.9 | 1.4 |
| FC=CC=NC1CO1 + 1,3-butadiene (C=CC=C) → FC1CC=CCC1C=NC1CO1 | -39.4 | -24.7 | 18.1 |
| FC=CC=NC1CO1 + chlorine (ClCl) → FC=CC=NC1(Cl)CO1 + hydrogen chloride (Cl) | -29.6 | -28.9 | 21.2 |
| N#CCC=CC=N + hydrogen bromide (Br) → N#CCCC(Br)C=N | -15.2 | -4.2 | 3.1 |
| N#CCC=CC=N + methane (C) → hydrogen cyanide (C#N) + CCC=CC=N | 7.8 | 7.6 | -5.6 |
| N#CCC=CC=N + hydrogen ([H][H]) → N#CCC=CCN | -20.4 | -11.8 | 8.7 |
| N#CCC=CC=N + chlorine (ClCl) → N#CC(Cl)C=CC=N + hydrogen chloride (Cl) | -22.6 | -22.2 | 16.3 |
| N=CC=CBr + bromine (BrBr) → N=CC(Br)C(Br)Br | -20.6 | -9.4 | 6.9 |
| N=CC=CBr + water (O) → N=CC(O)CBr | -11.9 | -0.5 | 0.4 |
| N=CC=CBr + hydrogen chloride (Cl) → N=CC(Cl)CBr | -11.9 | -1.3 | 1.0 |
| N=CC=CBr + hydrogen bromide (Br) → N=CCC(Br)Br | -11.7 | -1.2 | 0.9 |
| N=CC=CC(F)(F)F + water (O) → N=CCC(O)C(F)(F)F | -10.2 | 1.7 | -1.3 |
| N=CC=CC(F)(F)F + hydrogen chloride (Cl) → N=CCC(Cl)C(F)(F)F | -10.4 | 0.3 | -0.3 |
| N=CC=CC(F)(F)F + hydrogen bromide (Br) → N=CC(Br)CC(F)(F)F | -15.1 | -4.0 | 2.9 |
| N=CC=CC(F)(F)F + hydrogen ([H][H]) → N=CCCC(F)(F)F | -31.4 | -22.6 | 16.5 |
| N=CC=CC(F)F + methane (C) → CC=CC=N + FCF | 5.2 | 3.7 | -2.7 |
| N=CC=CC(F)F + water (O) → N=CCC(O)C(F)F | -11.9 | 0.1 | -0.1 |
| N=CC=CC(F)F + hydrogen ([H][H]) → N=CCCC(F)F | -29.9 | -20.9 | 15.3 |
| N=CC=CC(F)F + hydrogen ([H][H]) → NCC=CC(F)F | -20.8 | -12.2 | 8.9 |
| N=CC=CC1CO1 + hydrogen ([H][H]) → N=CCCC1CO1 | -26.7 | -18.1 | 13.3 |
| N=CC=CC1CO1 + water (O) → N=CCC(O)C1CO1 | -10.6 | 1.2 | -0.9 |
| N=CC=CC1CO1 + 1,3-butadiene (C=CC=C) → N=CC1CC=CCC1C1CO1 | -37.1 | -22.4 | 16.4 |
| N=CC=CC1CO1 + chlorine (ClCl) → N=CC=CC1(Cl)CO1 + hydrogen chloride (Cl) | -30.5 | -29.9 | 21.9 |
| N=CC=CC=O + bromine (BrBr) → N=CC(Br)C(Br)C=O | -20.0 | -8.6 | 6.3 |
| N=CC=CC=O + water (O) → N=CC(O)CC=O | -7.9 | 3.6 | -2.6 |
| N=CC=CC=O + hydrogen chloride (Cl) → N=CC(Cl)CC=O | -9.6 | 0.8 | -0.6 |
| N=CC=CC=O + hydrogen ([H][H]) → NCC=CC=O | -21.0 | -12.4 | 9.1 |
| N=CC=CCCl + hydrogen bromide (Br) → N=CC(Br)CCCl | -13.1 | -2.2 | 1.6 |
| N=CC=CCCl + hydrogen bromide (Br) → N=CCC(Br)CCl | -13.9 | -3.2 | 2.4 |
| N=CC=CCCl + hydrogen chloride (Cl) → N=CCC(Cl)CCl | -12.8 | -1.6 | 1.2 |
| N=CC=CCCl + hydrogen ([H][H]) → NCC=CCCl | -19.7 | -11.3 | 8.3 |